**Calculated conformers (gas phase, atoms numbered as in the SMILES, hydrogens last, ±0.4 kJ/mol)**

FC(F)/C=C/[C@@H]1CCN[C@@H]1Cl:

conformer  shape                                 relative energy (kJ/mol)
1          F1-C2-C4-C5 123°; C4-C5-C6-C7 -120°   0.0
2          F1-C2-C4-C5 -126°; C4-C5-C6-C7 -121°  3.9
3          F1-C2-C4-C5 121°; C4-C5-C6-C7 -17°    4.3
4          F1-C2-C4-C5 125°; C4-C5-C6-C7 139°    11.3

FC(F)/C=C\[C@@H]1CCN[C@H]1Cl:

conformer  shape                                 relative energy (kJ/mol)
1          F1-C2-C4-C5 -122°; C4-C5-C6-C7 -122°  0.0
2          F1-C2-C4-C5 -117°; C4-C5-C6-C7 -125°  0.1
3          F1-C2-C4-C5 -130°; C4-C5-C6-C7 71°    7.5
4          F1-C2-C4-C5 -162°; C4-C5-C6-C7 112°   11.5
5          F1-C2-C4-C5 106°; C4-C5-C6-C7 -136°   19.9

CC(=O)/C=C/CC1CC1:

conformer  shape                                                  relative energy (kJ/mol)
1          C1-C2-C4-C5 0°; C4-C5-C6-C7 -4°; C5-C6-C7-C8 84°       0.0
2          C1-C2-C4-C5 -178°; C4-C5-C6-C7 -2°; C5-C6-C7-C8 153°   1.7
3          C1-C2-C4-C5 -178°; C4-C5-C6-C7 123°; C5-C6-C7-C8 153°  2.4
4          C1-C2-C4-C5 179°; C4-C5-C6-C7 -121°; C5-C6-C7-C8 151°  3.5
5          C1-C2-C4-C5 -2°; C4-C5-C6-C7 -114°; C5-C6-C7-C8 -32°   4.6

CP(C)C(=O)CC(=O)C1CCC1:

conformer  shape                                                                    relative energy (kJ/mol)
1          C1-P2-C4-O5 125°; P2-C4-C6-C7 107°; C4-C6-C7-O8 -106°; C6-C7-C9-C10 76°  0.0
2          C1-P2-C4-O5 -137°; P2-C4-C6-C7 52°; C4-C6-C7-O8 -108°; C6-C7-C9-C10 77°  2.3
3          C1-P2-C4-O5 143°; P2-C4-C6-C7 -59°; C4-C6-C7-O8 114°; C6-C7-C9-C10 106°  3.4

OB(O)BCOC(F)(F)F:

conformer  shape                                                                                      relative energy (kJ/mol)
1          H11-O1-B2-O3 2°; O1-B2-O3-H12 -177°; O1-B2-B4-C5 -67°; B2-B4-C5-O6 -171°; B4-C5-O6-C7 82°  0.0
2          H11-O1-B2-O3 1°; O1-B2-O3-H12 -1°; O1-B2-B4-C5 -89°; B2-B4-C5-O6 -179°; B4-C5-O6-C7 180°   5.3
3          H11-O1-B2-O3 -2°; O1-B2-O3-H12 0°; O1-B2-B4-C5 83°; B2-B4-C5-O6 177°; B4-C5-O6-C7 -85°     10.0

O=S(=O)(C1CCCCCCC1)C1CCCCC1:

conformer  shape                                                        relative energy (kJ/mol)
1          O1-S2-C4-C5 -37°; O1-S2-C12-C13 -69°; S2 on C12 equatorial   0.0
2          O1-S2-C4-C5 -61°; O1-S2-C12-C13 -56°; S2 on C12 equatorial   4.4
3          O1-S2-C4-C5 -171°; O1-S2-C12-C13 177°; S2 on C12 equatorial  5.3
4          O1-S2-C4-C5 175°; O1-S2-C12-C13 -59°; S2 on C12 equatorial   7.0
5          O1-S2-C4-C5 99°; O1-S2-C12-C13 -65°; S2 on C12 equatorial    7.6